Distorted molecules: calculated positions (Å) and forces (eV/Å, ±0.009); atoms in the order of the SMILES, hydrogens last

C=CC[SiH2]c1ccc(C)cc1

Energy above the relaxed shape: 0.223 eV

{"atoms": ["C", "C", "C", "Si", "C", "C", "C", "C", "C", "C", "C", "H", "H", "H", "H", "H", "H", "H", "H", "H", "H", "H", "H", "H", "H"],
 "positions": [[2.668, 1.618, 1.053], [2.851, 1.587, -0.268], [2.884, 0.276, -1.05], [1.259, 0.117, -2.043], [-0.162, -0.226, -0.895], [-0.724, 0.777, -0.095], [-1.762, 0.498, 0.785], [-2.281, -0.791, 0.896], [-3.432, -1.078, 1.819], [-1.726, -1.797, 0.106], [-0.686, -1.519, -0.774], [2.551, 0.707, 1.625], [2.632, 2.554, 1.591], [2.955, 2.526, -0.803], [3.034, -0.534, -0.475], [3.683, 0.387, -1.832], [1.0, 1.349, -2.82], [1.389, -1.027, -2.973], [-0.344, 1.789, -0.155], [-2.177, 1.292, 1.394], [-4.382, -0.934, 1.306], [-3.418, -0.413, 2.681], [-3.402, -2.106, 2.178], [-2.114, -2.804, 0.179], [-0.28, -2.321, -1.377]],
 "forces": [[-0.01, 0.158, 0.045], [0.012, -0.981, 0.174], [-0.442, 4.383, -3.209], [0.304, -0.246, 0.343], [-0.061, -0.006, -0.031], [-0.001, -0.003, -0.001], [0.01, 0.012, -0.002], [-0.014, -0.01, 0.0], [0.026, 0.007, 0.028], [-0.001, 0.03, 0.009], [-0.001, 0.01, 0.008], [0.007, 0.005, 0.007], [-0.016, 0.008, 0.026], [0.004, -0.177, -0.148], [0.624, -2.773, 2.082], [-0.492, -0.414, 0.686], [0.115, 0.027, 0.059], [-0.042, 0.007, -0.043], [-0.004, 0.002, 0.001], [0.001, -0.002, -0.002], [-0.02, 0.0, -0.011], [0.0, -0.015, -0.014], [0.003, 0.001, -0.005], [-0.001, -0.021, 0.001], [-0.001, -0.004, -0.003]]}

N#C[C@H]1C(=O)OC[C@H]1c1ccc([N+](=O)[O-])cc1

Energy above the relaxed shape: 8.431 eV

{"atoms": ["N", "C", "C", "C", "O", "O", "C", "C", "C", "C", "C", "C", "N", "O", "O", "C", "C", "H", "H", "H", "H", "H", "H", "H", "H"],
 "positions": [[0.688, -2.278, 2.217], [0.512, -2.448, 1.117], [0.103, -2.571, -0.287], [-1.269, -2.497, -0.713], [-2.089, -3.217, -0.023], [-1.543, -1.962, -1.852], [-0.389, -1.351, -2.398], [0.652, -1.101, -1.16], [0.485, -0.003, -0.328], [1.351, 0.507, 0.255], [1.413, 1.834, 1.048], [0.04, 2.457, 1.288], [-0.128, 3.588, 2.21], [0.752, 4.081, 2.624], [-1.291, 3.931, 2.281], [-1.17, 1.782, 0.593], [-0.926, 0.759, -0.271], [0.862, -3.471, -0.86], [-0.034, -1.754, -3.126], [-0.701, -0.34, -2.729], [1.523, -1.183, -1.53], [2.449, 0.22, 0.173], [2.156, 2.202, 1.743], [-2.011, 2.221, 0.722], [-1.791, 0.314, -0.683]],
 "forces": [[0.954, 0.542, 3.626], [-2.006, -0.847, -4.426], [6.639, 1.114, -2.54], [-4.386, -6.327, 4.705], [2.108, 3.361, -2.811], [-0.153, 0.36, -1.098], [-2.967, 8.148, 9.585], [-7.707, -5.155, -0.336], [-16.106, -1.44, -6.717], [16.372, 10.3, 9.756], [-6.899, -0.034, 0.592], [2.588, -4.841, -2.611], [-9.057, -6.044, -6.608], [10.609, 5.827, 5.578], [-1.834, 0.718, 0.825], [8.809, -0.824, 0.144], [2.231, -1.4, 1.527], [-2.777, 2.393, 1.646], [4.166, -5.652, -8.106], [0.003, -0.49, 0.103], [6.512, -0.898, -2.141], [-1.494, -0.495, 0.007], [0.613, -0.336, -0.611], [-5.653, 2.554, 0.706], [-0.565, -0.535, -0.794]]}